## Geometry (calculated, isolated molecules, Å, at the energy minimum)

### CN[C@H]1CCCCCc2ccc([N+](=O)[O-])cc21, C13H18N2O2

35
CN[C@H]1CCCCCc2ccc([N+](=O)[O-])cc21
C -2.31 -0.93 1.01
H 0.80 2.20 -0.98
C 0.42 0.20 -0.31
H 3.01 1.12 -0.10
O 0.37 1.63 -4.79
C -0.20 -2.20 0.29
H -0.43 1.43 2.79
C 0.55 1.19 -1.27
C 0.62 0.57 1.15
H 0.12 -3.16 -0.13
H -0.31 -2.40 -2.37
C -1.69 -2.26 0.61
H -2.23 -2.65 -0.26
C 2.91 1.39 0.95
C -0.07 -1.39 -2.07
H -0.05 -0.62 -4.08
H 1.46 2.10 2.18
H -1.84 -2.98 1.41
H 3.53 2.26 1.14
H -1.10 -0.96 2.80
C 0.10 -1.11 -0.71
H -2.41 0.18 2.84
H 1.06 -0.29 1.67
N 1.52 1.72 1.25
C 0.07 -0.41 -3.03
H -1.22 1.67 1.24
H -2.32 -0.25 0.14
H 3.29 0.55 1.55
C 0.37 0.88 -2.61
O 0.77 3.07 -3.22
H -3.36 -1.11 1.25
H 0.37 -2.05 1.20
C -1.63 -0.23 2.19
N 0.52 1.94 -3.61
C -0.69 0.93 1.85

Rotational constants (GHz): 0.672, 0.351, 0.277

### Brc1cnc(Cc2ccccc2)cn1, C11H9BrN2

23
Brc1cnc(Cc2ccccc2)cn1
H 1.85 3.04 0.90
H -1.60 0.68 -1.56
C 0.97 2.45 1.12
C -0.69 1.68 2.68
N 0.42 -3.25 -0.91
H -1.12 -2.52 0.25
C -0.43 -1.03 -1.15
C 0.44 2.45 2.41
H 1.97 -1.48 -3.30
C 0.39 1.68 0.12
C -1.36 0.06 -0.70
H 0.89 3.04 3.19
H 0.81 1.68 -0.88
C 1.28 -1.70 -2.50
C -0.74 0.91 0.39
C -1.27 0.91 1.68
N 0.43 -0.74 -2.14
H -1.11 1.68 3.68
H -2.29 -0.38 -0.32
Br 2.48 -4.27 -2.44
H -2.15 0.32 1.90
C 1.26 -2.94 -1.88
C -0.42 -2.28 -0.55

Rotational constants (GHz): 1.479, 0.196, 0.192

### OC=C=CC1CCC1, C7H10O

18
OC=C=CC1CCC1
H 1.35 -1.48 -0.23
C 0.40 -1.82 0.18
H -1.69 -1.25 -0.03
C -0.71 -0.76 -0.07
H 1.21 -1.47 2.27
H -0.42 -2.16 2.18
O 1.24 3.15 -1.38
H 0.38 0.64 1.19
H 1.86 2.42 -1.44
C -0.32 1.35 -1.32
C 0.29 -1.50 1.69
C -0.37 -0.15 1.30
C -0.62 0.07 -1.31
H -0.81 -0.44 -2.25
H -0.78 3.40 -1.24
H -1.19 0.22 1.91
C -0.03 2.62 -1.31
H 0.21 -2.85 -0.14

Rotational constants (GHz): 4.494, 1.014, 0.946

### O=C(Nc1ccccc1)[C@H]1CCC[C@H]2NC[C@H]3NCN[C@@H]3[C@H]21, C17H24N4O

46
O=C(Nc1ccccc1)[C@H]1CCC[C@H]2NC[C@H]3NCN[C@@H]3[C@H]21
C 1.22 -1.09 0.05
H -0.93 1.51 2.88
H 0.34 0.95 -1.83
N -2.77 1.56 1.80
C -2.78 0.28 1.03
H -3.26 0.46 0.07
H 2.62 0.45 0.13
H 1.52 4.29 -0.46
O 1.31 -1.61 1.15
H 1.97 0.42 -2.25
C 0.45 -4.02 -0.16
H -3.20 1.43 2.70
C 1.21 2.69 0.91
C 1.55 0.39 -0.13
C 1.12 3.28 -0.49
C 1.87 2.44 -1.52
H 1.05 0.78 1.91
C 0.79 1.20 0.93
H 0.07 3.38 -0.79
C 1.39 0.99 -1.52
H -1.01 -6.65 -1.74
N -1.40 -0.13 0.79
C -0.98 3.38 1.85
H -1.02 1.66 -0.13
H 0.02 -6.02 0.42
C 0.37 -3.08 -1.19
C -0.05 -5.30 -0.38
H -3.34 -0.51 1.55
H 1.75 2.87 -2.51
H -1.15 -4.97 -3.56
C -0.21 -3.43 -2.41
C -0.72 1.16 0.80
H 2.94 2.46 -1.29
N 0.85 -1.76 -1.08
H -1.38 3.79 0.93
H -1.06 -0.69 1.56
H -1.38 3.97 2.68
H 2.26 2.73 1.21
C -1.36 1.91 1.95
H 0.82 3.33 2.80
C -0.70 -4.71 -2.61
H -0.27 -2.70 -3.21
C -0.63 -5.66 -1.59
H 0.90 -3.74 0.78
H 0.72 -1.19 -1.90
N 0.48 3.53 1.87

Rotational constants (GHz): 0.545, 0.171, 0.149